## Reaction energies, computed (isolated molecules, 298.15 K, ±0.03 eV)

reaction: type, ΔH (eV), ΔG (eV), log10 K
- FC(F)Nc1nnns1 + ClCl (chlorine) ⇌ FC(F)(Cl)Nc1nnns1 + Cl (hydrogen chloride): chlorination of a saturated carbon, -1.155, -1.114, 18.8
- NCCC(=O)C=CCO + NO (hydroxylamine) ⇌ NCCC(C=CCO)=NO + O (water): oxime formation, -0.439, -0.384, 6.5
- C=CCC(=NO)P(C)C + C=CC=C (1,3-butadiene) ⇌ CP(C)C(CC1CC=CCC1)=NO: Diels-Alder reaction with 1,3-butadiene, -1.724, -1.075, 18.2
- CC(=O)c1ccc2c(F)c[nH]c2c1 + ClCl (chlorine) ⇌ CC(=O)c1cc(Cl)c2c(F)c[nH]c2c1 + Cl (hydrogen chloride): chlorination of the aromatic ring, -1.207, -1.184, 20.0